Calculated reaction energies (gas phase, 298.15 K, from a machine-learned potential, ±3 kJ/mol)

reaction,type,heat of reaction (kJ/mol)
C#CCC1CCC=C1F + Cl (hydrogen chloride) → C#CCC1CCCC1(F)Cl,addition of hydrogen chloride to the C=C bond,-72
C#CCC1CCC=C1F + Br (hydrogen bromide) → C#CCC1CCCC1(F)Br,addition of hydrogen bromide to the C=C bond,-75
C#CCC1CCC=C1F + ClCl (chlorine) → C#CCC1(Cl)CCC=C1F + Cl (hydrogen chloride),chlorination of a saturated carbon,-130
C#CCC1CCC=C1F + [H][H] (hydrogen) → C#CCC1CCCC1F,hydrogenation of the C=C bond,-122
C#CCC1CCC=C1F + BrBr (bromine) → C#CCC1CCC(Br)C1(F)Br,addition of bromine to the C=C bond,-116
C#CCC1CCC=C1F + C (methane) → C#C (acetylene) + CCC1CCC=C1F,exchange of groups with methane,30
C#CCC1CCC=C1F + O (water) → C#CCC1CCCC1(O)F,addition of water to the C=C bond,-90
C#CCC1CCC=C1F + Br (hydrogen bromide) → C#CCC1CCC(Br)C1F,addition of hydrogen bromide to the C=C bond,-69